Enthalpies of homolysis of CC(=O)OC1CCC(C(=O)O)C1 (calculated, isolated molecules, 298.15 K, ±2 kJ/mol)

bond: radicals formed | enthalpy of homolysis (kJ/mol)
C-C: methyl radical ([CH3]) + O=[C]OC1CCC(C(=O)O)C1 | 394
C-O: acetyl radical (C[C]=O) + [O]C1CCC(C(=O)O)C1 | 421
C-O: CC([O])=O + O=C(O)C1C[CH]CC1 | 373
C-C: CC(=O)OC1C[CH]CC1 + O=[C]O | 379
C-O: CC(=O)OC1CCC([C]=O)C1 + hydroxyl radical ([OH]) | 457
C-H: [CH2]C(=O)OC1CCC(C(=O)O)C1 + hydrogen atom ([H]) | 415
C-H: CC(=O)O[C]1CCC(C(=O)O)C1 + hydrogen atom ([H]) | 415
C-H: CC(=O)OC1[CH]CC(C(=O)O)C1 + hydrogen atom ([H]) | 411
C-H: CC(=O)OC1C[CH]C(C(=O)O)C1 + hydrogen atom ([H]) | 407
C-H: CC(=O)OC1CC[C](C(=O)O)C1 + hydrogen atom ([H]) | 375
O-H: CC(=O)OC1CCC(C([O])=O)C1 + hydrogen atom ([H]) | 458
C-H: CC(=O)OC1[CH]C(C(=O)O)CC1 + hydrogen atom ([H]) | 412